Conformers (computed, gas phase, atoms numbered as in the SMILES, hydrogens last, machine-learned potential, ±0.4 kJ/mol)

NCC(=O)/C=C(/O)c1ccc(F)cc1

conformer: shape | ΔE (kJ/mol)
1: H15-N1-C2-C3 57°; N1-C2-C3-O4 0°; C2-C3-C5-C6 -174°; C5-C6-O7-H20 170°; C5-C6-C8-C9 -51° | 0.00
2: H15-N1-C2-C3 -142°; N1-C2-C3-O4 12°; C2-C3-C5-C6 -179°; C5-C6-O7-H20 169°; C5-C6-C8-C9 132°; hydrogen bond N1-H···O4 2.16 Å | 2.22
3: H15-N1-C2-C3 56°; N1-C2-C3-O4 0°; C2-C3-C5-C6 -180°; C5-C6-O7-H20 180°; C5-C6-C8-C9 92° | 3.33
4: H15-N1-C2-C3 45°; N1-C2-C3-O4 -16°; C2-C3-C5-C6 8°; C5-C6-O7-H20 5°; C5-C6-C8-C9 -124° | 5.83

COCCCON=O

1: C1-O2-C3-C4 -177°; O2-C3-C4-C5 61°; C3-C4-C5-O6 65°; C4-C5-O6-N7 -115°; C5-O6-N7-O8 178° | 0.00
2: C1-O2-C3-C4 -177°; O2-C3-C4-C5 62°; C3-C4-C5-O6 61°; C4-C5-O6-N7 91°; C5-O6-N7-O8 -177° | 0.55
3: C1-O2-C3-C4 -179°; O2-C3-C4-C5 -60°; C3-C4-C5-O6 -180°; C4-C5-O6-N7 89°; C5-O6-N7-O8 -178° | 2.93
4: C1-O2-C3-C4 -179°; O2-C3-C4-C5 -60°; C3-C4-C5-O6 -173°; C4-C5-O6-N7 -100°; C5-O6-N7-O8 178° | 3.11
5: C1-O2-C3-C4 -178°; O2-C3-C4-C5 -179°; C3-C4-C5-O6 -61°; C4-C5-O6-N7 -99°; C5-O6-N7-O8 177° | 5.04